Bond lengths and angles (computed, gas phase, atoms numbered as in the SMILES, hydrogens last)

C1CNCC[C@@H]2NCSC[C@H]2C1

bond: length (Å)
- C1-C2: 1.532
- C2-N3: 1.451
- N3-C4: 1.453
- C4-C5: 1.546
- C5-C6: 1.529
- C6-N7: 1.467
- N7-C8: 1.437
- C8-S9: 1.822
- S9-C10: 1.804
- C10-C11: 1.530
- C11-C12: 1.535
- C12-C1: 1.540
- C11-C6: 1.537

angle: value (degrees)
- C2-C1-C12: 115.8
- C1-C2-N3: 118.6
- C2-N3-C4: 117.0
- N3-C4-C5: 117.7
- C4-C5-C6: 117.3
- C5-C6-N7: 107.0
- C5-C6-C11: 114.3
- N7-C6-C11: 113.5
- C6-N7-C8: 114.8
- N7-C8-S9: 114.9
- C8-S9-C10: 94.9
- S9-C10-C11: 113.9
- C10-C11-C12: 108.2
- C10-C11-C6: 110.8

C1CNCC[C@@H]2NNC[C@H]2C1

bond: length (Å)
- C1-C2: 1.540
- C2-N3: 1.466
- N3-C4: 1.458
- C4-C5: 1.521
- C5-C6: 1.525
- C6-N7: 1.490
- N7-N8: 1.437
- N8-C9: 1.461
- C9-C10: 1.529
- C10-C11: 1.523
- C11-C1: 1.530
- C10-C6: 1.544

angle: value (degrees)
- C2-C1-C11: 115.2
- C1-C2-N3: 118.3
- C2-N3-C4: 118.3
- N3-C4-C5: 114.5
- C4-C5-C6: 115.8
- C5-C6-N7: 109.6
- C5-C6-C10: 113.5
- N7-C6-C10: 106.0
- C6-N7-N8: 108.4
- N7-N8-C9: 105.3
- N8-C9-C10: 105.7
- C9-C10-C11: 113.3
- C9-C10-C6: 102.2
- C11-C10-C6: 115.2

C1CNCC[C@@H]2OCC[C@@H]2C1

bond: length (Å)
- C1-C2: 1.522
- C2-N3: 1.464
- N3-C4: 1.457
- C4-C5: 1.518
- C5-C6: 1.514
- C6-O7: 1.428
- O7-C8: 1.416
- C8-C9: 1.518
- C9-C10: 1.546
- C10-C11: 1.532
- C11-C1: 1.526
- C10-C6: 1.557

angle: value (degrees)
- C2-C1-C11: 117.1
- C1-C2-N3: 112.7
- C2-N3-C4: 114.1
- N3-C4-C5: 111.7
- C4-C5-C6: 112.7
- C5-C6-O7: 107.3
- C5-C6-C10: 119.4
- O7-C6-C10: 105.7
- C6-O7-C8: 105.2
- O7-C8-C9: 103.8
- C8-C9-C10: 103.8
- C9-C10-C11: 110.5
- C9-C10-C6: 102.3
- C11-C10-C6: 118.1